Deprotonation enthalpies (calculated, gas phase, 298.15 K, ±2 kJ/mol)

CC(=O)N1CCCO1

| ion formed | atom | deprotonation enthalpy (kJ/mol) |
| --- | --- | --- |
| [CH2-]C(=O)N1CCCO1 | C | 1544 |

C#Cc1ccn[nH]1

| ion formed | atom | deprotonation enthalpy (kJ/mol) |
| --- | --- | --- |
| C#Cc1ccn[n-]1 | N | 1448 |
| [C-]#Cc1ccn[nH]1 | C | 1525 |

FC(F)(F)c1nc(S)cs1

| ion formed | atom | deprotonation enthalpy (kJ/mol) |
| --- | --- | --- |
| FC(F)(F)c1nc([S-])cs1 | S | 1383 |

C=Cc1cc(N)ccn1

| ion formed | atom | deprotonation enthalpy (kJ/mol) |
| --- | --- | --- |
| C=Cc1cc([NH-])ccn1 | N | 1487 |